Geometry (calculated, isolated molecules, Å, at the energy minimum)

ONc1sccc1CSc1ccccc1, C11H11NOS2

26
ONc1sccc1CSc1ccccc1 C11H11NOS2
H -2.150 -1.094 -1.005
H -0.138 1.890 2.225
C 1.585 -0.134 -0.140
N -0.873 1.365 2.695
H -0.875 1.290 4.581
O -0.304 0.898 3.916
C -1.885 -0.930 0.029
H -2.062 -2.966 0.842
H 1.809 -0.658 -3.962
C 1.744 -0.514 -2.893
C 1.057 0.823 -1.006
H 1.519 0.016 0.929
C 2.260 -1.473 -2.027
C -1.238 0.273 1.888
C 2.182 -1.281 -0.652
S 0.251 2.263 -0.364
H 2.722 -2.365 -2.423
C -1.841 -1.920 0.964
H 2.582 -2.023 0.024
H -2.015 2.423 0.235
C 1.144 0.633 -2.385
C -1.461 1.610 -0.237
H 0.741 1.385 -3.050
C -1.546 0.351 0.555
H -1.851 1.463 -1.242
S -1.356 -1.324 2.503

Rotational constants (GHz): 0.763, 0.375, 0.323

CC(C)(C)[C@@H]1C=C[C@@H](Oc2ccccc2)C=C1, C16H20O

37
CC(C)(C)[C@@H]1C=C[C@@H](Oc2ccccc2)C=C1 C16H20O
C -2.416 -1.276 -2.958
C 0.579 -0.789 -0.132
H -2.977 -0.840 -3.786
H 2.564 1.143 -0.041
C 5.203 1.106 2.084
H -0.886 0.879 -2.197
H -2.803 -2.282 -2.783
C -4.057 -0.244 -1.414
C -1.949 0.964 -1.970
C -2.046 -0.356 0.782
H 0.593 1.254 0.531
H 5.154 0.336 4.091
H -4.565 0.174 -2.283
C 4.588 0.517 3.189
C 4.459 1.325 0.936
C -2.567 -0.407 -1.710
C -0.424 -1.402 -0.759
C 3.251 0.161 3.142
H 1.606 -1.052 -0.352
H -1.223 0.787 2.347
H -0.193 -2.162 -1.496
H -4.232 0.427 -0.574
H -1.376 -1.358 -3.271
C -1.873 -1.113 -0.502
H 4.921 1.773 0.068
H -2.064 1.618 -1.106
C 3.111 0.969 0.872
O 1.196 0.016 2.057
C 0.358 0.256 0.919
H -3.043 -0.309 1.201
C 2.504 0.391 1.985
H 6.246 1.384 2.122
C -1.050 0.253 1.422
H -2.391 -2.074 -0.396
H -4.518 -1.207 -1.187
H -2.440 1.437 -2.821
H 2.760 -0.297 3.989

Rotational constants (GHz): 1.423, 0.202, 0.191

C[C@]1(Cc2ccns2)CC[C@H](C(F)(F)F)C[C@H]1Cl, C12H15ClF3NS

33
C[C@]1(Cc2ccns2)CC[C@H](C(F)(F)F)C[C@H]1Cl C12H15ClF3NS
H 1.510 0.365 0.638
H -1.048 -1.150 1.528
F 1.576 -4.002 -1.603
C 0.887 -0.035 -0.159
H -0.467 2.258 -1.042
C -1.457 -0.233 -1.029
H 0.489 -1.785 -2.304
C -0.737 1.930 -0.038
C 0.060 2.721 0.953
C 1.732 3.856 2.044
H -2.006 0.317 1.661
C 1.368 3.137 0.881
H 2.705 4.289 2.226
H -2.498 0.024 -0.823
H -1.799 2.147 0.094
C -0.570 0.399 0.052
H 2.019 2.949 0.041
H 2.092 -1.784 -0.444
F -0.439 -4.189 -2.340
Cl 1.582 0.684 -1.669
F -0.060 -4.223 -0.219
H 0.793 -1.976 0.723
C 1.048 -1.546 -0.247
C -1.311 -1.749 -1.125
H -1.203 0.213 -1.993
H -1.912 -2.121 -1.954
H -1.691 -2.227 -0.221
C 0.307 -3.642 -1.372
C 0.151 -2.143 -1.329
S -0.575 3.270 2.441
N 0.798 4.008 2.965
C -1.008 -0.067 1.445
H -0.334 0.305 2.217

Rotational constants (GHz): 0.832, 0.166, 0.157

CO[C@H]1CC[C@@H]1C(F)F, C6H10F2O

19
CO[C@H]1CC[C@@H]1C(F)F C6H10F2O
C 0.132 0.300 0.265
O 0.812 1.470 -0.087
H -1.796 1.061 -0.369
C 0.063 -0.750 -0.846
H -1.901 0.385 1.277
H 0.048 -0.246 -1.812
H -1.357 -1.895 0.359
H -2.105 -1.299 -1.137
C 1.102 -1.826 -0.871
F 1.146 -2.477 0.326
F 0.784 -2.760 -1.811
C -1.367 -1.088 -0.370
H 1.290 2.013 1.855
H 1.336 3.290 0.619
C 0.798 2.413 0.964
H 0.547 -0.128 1.185
H 2.106 -1.462 -1.084
C -1.412 0.301 0.311
H -0.225 2.698 1.226

Rotational constants (GHz): 2.856, 0.970, 0.860